Computed forces (±0.009 eV/Å), one bond to hydrogen stretched or pressed. Atoms in the order of the SMILES, hydrogens last

molecule                                bond    relaxed length (Å)  length (Å)  force on H, away from its neighbour (eV/Å)  energy above the relaxed shape (eV)
CC(=O)N[C@@H]1CCC[C@@H](OS(=O)(=O)O)C1  C5–H20  1.10                1.01        3.70                                        0.15
C#CC/C=C\C(C)=O                         C4–H12  1.08                1.30        -4.10                                       0.54